Electron affinities of radicals, calculated (gas phase, 298.15 K, from a machine-learned potential, ±0.5 kcal/mol)

radical: anion; electron affinity (kcal/mol)
Cc1ccnc([NH])c1: Cc1ccnc([NH-])c1; 45.6
Cc1ccnc([S])c1: Cc1ccnc([S-])c1; 59.1